## Reaction thermochemistry, computed (isolated molecules, 298.15 K, ±0.6 kcal/mol)

reaction	reaction enthalpy (kcal/mol)	Gibbs energy of reaction (kcal/mol)
NCc1c(CO)coc1[N+](=O)[O-] + water, O ⇌ NCc1cocc1CO + nitric acid, O[N+](=O)[O-]	25.8	24.5
NCc1coc([N+](=O)[O-])c1CO + water, O ⇌ NCc1cocc1CO + nitric acid, O[N+](=O)[O-]	25.4	23.8
NCc1cocc1C(O)Cl + hydrogen chloride, Cl ⇌ NCc1cocc1CO + chlorine, ClCl	35.5	34.6
methanol, CO + Cc1cocc1CN ⇌ NCc1cocc1CO + methane, C	-8.5	-5.4
N#Cc1cc(=O)c(Cl)co1 + hydrogen chloride, Cl ⇌ N#Cc1cc(=O)cco1 + chlorine, ClCl	25.1	24.6
N#Cc1occc(=O)c1Cl + hydrogen chloride, Cl ⇌ N#Cc1cc(=O)cco1 + chlorine, ClCl	24.8	24.3
N#Cc1cc(=O)c([N+](=O)[O-])co1 + water, O ⇌ N#Cc1cc(=O)cco1 + nitric acid, O[N+](=O)[O-]	18.9	17.8
N#Cc1cc(=O)cc([N+](=O)[O-])o1 + water, O ⇌ N#Cc1cc(=O)cco1 + nitric acid, O[N+](=O)[O-]	20.2	19.0
hydrogen cyanide, C#N + CCC(N)CN ⇌ N#CCC(N)CN + methane, C	-11.4	-11.0
N#CC(Cl)C(N)CN + hydrogen chloride, Cl ⇌ N#CCC(N)CN + chlorine, ClCl	25.0	24.5
NCC(N)CC(N)=O ⇌ N#CCC(N)CN + water, O	18.8	6.9
CC(N)CC#N + methylamine, CN ⇌ N#CCC(N)CN + methane, C	-5.4	-3.3
O=S(=O)(NCCl)C(F)Cl + hydrogen chloride, Cl ⇌ O=S(=O)(CF)NCCl + chlorine, ClCl	25.1	24.4
O=S(=O)(CF)NC(Cl)Cl + hydrogen chloride, Cl ⇌ O=S(=O)(CF)NCCl + chlorine, ClCl	24.0	23.3
O=S(=O)(CF)NCO + hydrogen chloride, Cl ⇌ O=S(=O)(CF)NCCl + water, O	-0.9	-1.6
OC(CCl)C(F)(F)F ⇌ FC(F)(F)C=CCl + water, O	11.7	0.2
FC(F)(F)CCCl ⇌ FC(F)(F)C=CCl + hydrogen, [H][H]	33.4	24.7
FC(F)(F)CC(Cl)Br ⇌ FC(F)(F)C=CCl + hydrogen bromide, Br	14.9	3.8
FC(F)(F)C(Br)C(Cl)Br ⇌ FC(F)(F)C=CCl + bromine, BrBr	18.9	7.0
C=Cc1coc([N+](=O)[O-])c1CO + water, O ⇌ C=Cc1cocc1CO + nitric acid, O[N+](=O)[O-]	25.5	24.1
CC(Br)c1cocc1CO ⇌ C=Cc1cocc1CO + hydrogen bromide, Br	16.7	6.0
CCc1cocc1CO ⇌ C=Cc1cocc1CO + hydrogen, [H][H]	27.8	19.7
C=Cc1c(CO)coc1Cl + hydrogen chloride, Cl ⇌ C=Cc1cocc1CO + chlorine, ClCl	27.3	26.8
CCC1CC(C)CO1 + methylamine, CN ⇌ CCC1CC(CN)CO1 + methane, C	-4.8	-1.9
ethane, CC + CC1CC(CN)CO1 ⇌ CCC1CC(CN)CO1 + methane, C	-2.4	-1.1
CCC1CC(C(N)Cl)CO1 + hydrogen chloride, Cl ⇌ CCC1CC(CN)CO1 + chlorine, ClCl	36.8	36.1
NCC1COC(CCCl)C1 + hydrogen chloride, Cl ⇌ CCC1CC(CN)CO1 + chlorine, ClCl	28.9	28.8
CCNCC(=O)O + ammonia, N ⇌ CCNCC(N)=O + water, O	-2.7	-3.2
CCNC(Cl)C(N)=O + hydrogen chloride, Cl ⇌ CCNCC(N)=O + chlorine, ClCl	32.2	31.7
NC(=O)CNCCCl + hydrogen chloride, Cl ⇌ CCNCC(N)=O + chlorine, ClCl	28.8	28.1
ethane, CC + CNCC(N)=O ⇌ CCNCC(N)=O + methane, C	-4.7	-3.9
C=CC1(O)CC=CCC1 ⇌ C=CC(=C)O + 1,3-butadiene, C=CC=C	34.0	19.4
ethylene, C=C + C=C(C)O ⇌ C=CC(=C)O + methane, C	-6.7	-5.6
C=C(O)CCBr ⇌ C=CC(=C)O + hydrogen bromide, Br	14.4	4.2
propene, C=CC + vinyl alcohol, C=CO ⇌ C=CC(=C)O + methane, C	-9.5	-7.3
methylamine, CN + O=C(O)CN[N+](=O)[O-] ⇌ CNC(=O)CN[N+](=O)[O-] + water, O	-8.0	-7.5
N-methylacetamide, CNC(C)=O + CN[N+](=O)[O-] ⇌ CNC(=O)CN[N+](=O)[O-] + methane, C	-3.8	-0.8
CCN[N+](=O)[O-] + CNC=O ⇌ CNC(=O)CN[N+](=O)[O-] + methane, C	-7.7	-5.6
O=C(CN[N+](=O)[O-])NCCl + hydrogen chloride, Cl ⇌ CNC(=O)CN[N+](=O)[O-] + chlorine, ClCl	26.8	25.3
O=[N+]([O-])c1c(O)cccc1O + water, O ⇌ Oc1cccc(O)c1 + nitric acid, O[N+](=O)[O-]	35.3	32.3
Oc1ccc(Cl)c(O)c1 + hydrogen chloride, Cl ⇌ Oc1cccc(O)c1 + chlorine, ClCl	30.3	29.6
O=[N+]([O-])c1ccc(O)cc1O + water, O ⇌ Oc1cccc(O)c1 + nitric acid, O[N+](=O)[O-]	35.2	33.1
Oc1cccc(O)c1Cl + hydrogen chloride, Cl ⇌ Oc1cccc(O)c1 + chlorine, ClCl	30.9	29.7
OC(Cl)N1CCN=N1 + hydrogen chloride, Cl ⇌ OCN1CCN=N1 + chlorine, ClCl	31.7	31.3
O=CN1CCN=N1 + hydrogen, [H][H] ⇌ OCN1CCN=N1	-8.0	1.6
OCN1CC(Cl)N=N1 + hydrogen chloride, Cl ⇌ OCN1CCN=N1 + chlorine, ClCl	27.6	27.2